Calculated geometry and vibrations (isolated molecules, Å, at the energy minimum):

C=C[C@@H]1CN([N+](=O)[O-])CCO1, C6H10N2O3:

21
C=C[C@@H]1CN([N+](=O)[O-])CCO1
C -0.834 -2.249 2.159
C -1.356 -1.206 1.521
C -0.553 -0.115 0.889
C -0.826 -0.061 -0.609
N 0.015 0.980 -1.193
N -0.260 1.244 -2.533
O 0.628 1.763 -3.188
O -1.382 0.981 -2.930
C 1.437 0.840 -0.896
C 1.586 0.739 0.608
O 0.822 -0.326 1.136
H -1.472 -3.006 2.591
H 0.235 -2.358 2.265
H -2.431 -1.103 1.422
H -0.847 0.852 1.321
H -1.867 0.185 -0.793
H -0.604 -1.036 -1.056
H 1.963 1.712 -1.270
H 1.842 -0.055 -1.379
H 2.624 0.537 0.862
H 1.282 1.683 1.073

Frequencies (harmonic, cm-1): 67, 84, 118, 159, 192, 264, 276, 333, 361, 389, 462, 534, 581, 601, 662, 721, 793, 851, 879, 924, 958, 988, 994, 1015, 1028, 1057, 1111, 1125, 1151, 1182, 1233, 1264, 1286, 1315, 1319, 1334, 1347, 1379, 1391, 1419, 1426, 1455, 1493, 1502, 1510, 1618, 1699, 2972, 3012, 3024, 3026, 3127, 3153, 3154, 3159, 3170, 3261
Zero-point energy: 448 kJ/mol
Entropy at 298.15 K (vibrations below 60 cm^-1 counted as 60): 412.0 J/(mol K)
Rotational constants (GHz): 2.331, 0.715, 0.572

COC(=O)[C@@H]1CNC[C@@]1(NC(=O)c1cc(O)cnn1)N(C)C, C13H19N5O4:

41
COC(=O)[C@@H]1CNC[C@@]1(NC(=O)c1cc(O)cnn1)N(C)C
C 1.990 0.509 -2.912
O 1.966 -0.359 -1.767
C 1.046 -1.343 -1.823
O 0.334 -1.528 -2.774
C 1.032 -2.125 -0.531
C 0.365 -3.511 -0.675
N -0.563 -3.666 0.441
C -1.051 -2.313 0.646
C 0.199 -1.404 0.589
N -0.124 -0.033 0.199
C -1.244 0.647 0.510
O -2.181 0.242 1.180
C -1.278 2.039 -0.080
C -2.386 2.839 0.167
C -2.369 4.090 -0.409
O -3.408 4.928 -0.220
C -1.251 4.428 -1.178
N -0.220 3.616 -1.373
N -0.232 2.409 -0.818
N 0.964 -1.476 1.837
C 2.167 -0.649 1.807
C 0.200 -1.092 3.022
H 2.132 -0.073 -3.818
H 1.059 1.067 -2.972
H 2.822 1.183 -2.747
H 2.059 -2.223 -0.195
H 1.095 -4.317 -0.692
H -0.199 -3.533 -1.607
H -0.034 -3.930 1.265
H -1.695 -2.042 -0.192
H -1.634 -2.218 1.551
H 0.564 0.505 -0.311
H -3.201 2.477 0.775
H -3.255 5.749 -0.696
H -1.177 5.395 -1.662
H 1.931 0.424 1.836
H 2.760 -0.835 0.916
H 2.773 -0.886 2.679
H 0.854 -1.191 3.887
H -0.155 -0.055 2.976
H -0.655 -1.743 3.171

Frequencies (harmonic, cm-1): 22, 29, 35, 61, 62, 74, 100, 124, 137, 162, 168, 189, 205, 218, 226, 235, 243, 266, 278, 311, 327, 357, 390, 394, 402, 424, 436, 464, 477, 495, 522, 553, 567, 630, 668, 677, 714, 738, 750, 756, 795, 803, 838, 879, 896, 907, 915, 942, 962, 972, 990, 1003, 1040, 1055, 1058, 1070, 1089, 1112, 1122, 1131, 1134, 1148, 1158, 1185, 1190, 1194, 1203, 1220, 1230, 1248, 1260, 1280, 1290, 1312, 1327, 1350, 1353, 1365, 1384, 1418, 1446, 1473, 1477, 1485, 1487, 1490, 1496, 1498, 1503, 1506, 1513, 1521, 1529, 1564, 1605, 1652, 1749, 1800, 2972, 2993, 3066, 3069, 3073, 3089, 3096, 3124, 3137, 3146, 3155, 3158, 3167, 3183, 3197, 3228, 3503, 3538, 3826
Zero-point energy: 881 kJ/mol
Entropy at 298.15 K (vibrations below 60 cm^-1 counted as 60): 629.6 J/(mol K)
Rotational constants (GHz): 0.453, 0.196, 0.166

F[C@@H]1C[N@@]1[SiH3], C2H6FNSi:

11
F[C@@H]1C[N@@]1[SiH3]
F -1.010 -2.296 -0.111
C -0.622 -1.080 0.359
C -1.347 0.117 -0.087
N 0.003 -0.226 -0.580
Si 1.407 0.728 -0.250
H -0.236 -1.173 1.366
H -1.455 0.948 0.601
H -2.137 -0.012 -0.812
H 1.409 1.867 -1.181
H 2.596 -0.117 -0.443
H 1.392 1.244 1.140

Frequencies (harmonic, cm-1): 107, 155, 171, 406, 455, 670, 713, 751, 834, 930, 957, 971, 976, 1052, 1089, 1130, 1152, 1194, 1310, 1419, 1514, 2212, 2278, 2284, 3107, 3158, 3215
Zero-point energy: 205 kJ/mol
Entropy at 298.15 K (vibrations below 60 cm^-1 counted as 60): 325.1 J/(mol K)
Rotational constants (GHz): 9.890, 2.356, 2.077

F[C@@H]1C[N@]1[SiH3], C2H6FNSi:

11
F[C@@H]1C[N@]1[SiH3]
F 1.944 0.098 0.392
C 1.063 -0.795 -0.164
C 0.274 -0.322 -1.310
N -0.316 -0.565 0.024
Si -1.038 0.669 0.999
H 1.441 -1.801 -0.059
H -0.033 -1.000 -2.093
H 0.445 0.708 -1.602
H -0.912 0.264 2.408
H -2.453 0.749 0.605
H -0.415 1.994 0.799

Frequencies (harmonic, cm-1): 114, 146, 187, 433, 515, 616, 714, 742, 832, 924, 956, 969, 983, 1036, 1094, 1129, 1148, 1168, 1336, 1398, 1514, 2240, 2275, 2280, 3111, 3188, 3212
Zero-point energy: 205 kJ/mol
Entropy at 298.15 K (vibrations below 60 cm^-1 counted as 60): 323.4 J/(mol K)
Rotational constants (GHz): 6.990, 3.078, 2.454